## Tautomers (calculated, gas phase, 298.15 K, ±3 kJ/mol)

tautomer A: tautomer B; ΔH (A to B) (kJ/mol); ΔG (A to B) (kJ/mol)
CN(C)c1cc2c(o1)CC(=S)C=C2: CN(C)c1cc2ccc(S)cc2o1; -95.4; -97.7
CN(C)c1ccc2c(c1)OC(=N)C2: CN(C)c1ccc2cc(N)oc2c1; 5.2; 5.2
CN(C)c1ccc2c(c1)OC(=O)C2: CN(C)c1ccc2cc(O)oc2c1; 65.0; 64.6
C=C(O)c1ccc2cc(C(=O)OC)oc2c1: COC(=O)c1cc2ccc(C(C)=O)cc2o1; -50.9; -52.3
COC(=O)c1cc2ccc(C(=N)O)cc2o1: COC(=O)c1cc2ccc(C(N)=O)cc2o1; -47.1; -48.0
COC(=O)c1cc2c(o1)=CC(=N)CC=2: COC(=O)c1cc2ccc(N)cc2o1; -132.6; -130.1
COC(=O)c1cc2c(o1)CC(=N)C=C2: COC(=O)c1cc2ccc(N)cc2o1; -92.7; -90.8
COC(=O)C1C=C2C=CC(=N)C=C2O1: COC(=O)c1cc2ccc(N)cc2o1; -117.2; -117.2
COC(O)=c1cc2c(o1)=CC(=N)C=C2: COC(=O)c1cc2ccc(N)cc2o1; -187.0; -186.4